## Computed reaction thermochemistry (gas phase, 298.15 K, ±2 to 5 kJ/mol)

reaction                                                                                                                                                               type                                                heat of reaction (kJ/mol)  Gibbs energy of reaction (kJ/mol)  log10 K
CC(=O)Nc1cncnc1 + chlorine (ClCl) → CC(=O)Nc1cnc(Cl)nc1 + hydrogen chloride (Cl)                                                                                       chlorination of the aromatic ring                   -122.8                     -120.6                             21.1
CC(=O)Nc1cncnc1 + nitric acid (O[N+](=O)[O-]) → CC(=O)Nc1cnc([N+](=O)[O-])nc1 + water (O)                                                                              nitration of the aromatic ring with nitric acid     -103.0                     -97.4                              17.1
CC(=O)Nc1cncnc1 + nitric acid (O[N+](=O)[O-]) → CC(=O)Nc1cncnc1[N+](=O)[O-] + water (O)                                                                                nitration of the aromatic ring with nitric acid     -115.9                     -108.9                             19.1
CC(=O)Nc1cncnc1 + methane (C) → ethane (CC) + O=CNc1cncnc1                                                                                                             exchange of groups with methane                     37.7                       37.3                               -6.5
C[Si](C)(C)C[Si](C)(C)N(N)c1ccc(S(=O)(=O)NC2CC2)[nH]1 + nitric acid (O[N+](=O)[O-]) → C[Si](C)(C)C[Si](C)(C)N(N)c1cc([N+](=O)[O-])c(S(=O)(=O)NC2CC2)[nH]1 + water (O)  nitration of the aromatic ring with nitric acid     -112.2                     -108.1                             18.9
C[Si](C)(C)C[Si](C)(C)N(N)c1ccc(S(=O)(=O)NC2CC2)[nH]1 + chlorine (ClCl) → C[Si](C)(CCl)C[Si](C)(C)N(N)c1ccc(S(=O)(=O)NC2CC2)[nH]1 + hydrogen chloride (Cl)             chlorination of a saturated carbon                  -105.1                     -104.1                             18.2
C[Si](C)(C)C[Si](C)(C)N(N)c1ccc(S(=O)(=O)NC2CC2)[nH]1 + nitric acid (O[N+](=O)[O-]) → C[Si](C)(C)C[Si](C)(C)N(N)c1[nH]c(S(=O)(=O)NC2CC2)cc1[N+](=O)[O-] + water (O)    nitration of the aromatic ring with nitric acid     -123.1                     -117.7                             20.6
C[Si](C)(C)C[Si](C)(C)N(N)c1ccc(S(=O)(=O)NC2CC2)[nH]1 + hydrogen ([H][H]) → CC(C)NS(=O)(=O)c1ccc(N(N)[Si](C)(C)C[Si](C)(C)C)[nH]1                                      opening of the three-membered ring with hydrogen    -154.3                     -124.3                             21.8
FCCN=CCCl + chlorine (ClCl) → FCC(Cl)N=CCCl + hydrogen chloride (Cl)                                                                                                   chlorination of a saturated carbon                  -120.5                     -117.9                             20.7
FCCN=CCCl + methane (C) → C=NCCF + chloroethane (CCCl)                                                                                                                 exchange of groups with methane                     25.4                       17.7                               -3.1
FCCN=CCCl + hydrogen ([H][H]) → FCCNCCCl                                                                                                                               hydrogenation of the C=N bond                       -94.2                      -57.4                              10.0
FCCN=CCCl + chlorine (ClCl) → FCCN=CC(Cl)Cl + hydrogen chloride (Cl)                                                                                                   chlorination of a saturated carbon                  -108.5                     -105.8                             18.5
C(=CC1CCc2nccnc21)c1ccccc1 + nitric acid (O[N+](=O)[O-]) → O=[N+]([O-])c1cccc(C=CC2CCc3nccnc32)c1 + water (O)                                                          nitration of the aromatic ring with nitric acid     -128.8                     -121.4                             21.3
C(=CC1CCc2nccnc21)c1ccccc1 + hydrogen ([H][H]) → c1ccc(CCC2CCc3nccnc32)cc1                                                                                             hydrogenation of the C=C bond                       -114.5                     -75.6                              13.2
C(=CC1CCc2nccnc21)c1ccccc1 + water (O) → OC(CC1CCc2nccnc21)c1ccccc1                                                                                                    addition of water to the C=C bond                   -45.5                      7.7                                -1.3
C(=CC1CCc2nccnc21)c1ccccc1 + chlorine (ClCl) → Clc1ccc(C=CC2CCc3nccnc32)cc1 + hydrogen chloride (Cl)                                                                   chlorination of the aromatic ring                   -123.6                     -120.7                             21.1
CC(=O)CC(=O)OCCl + hydrogen ([H][H]) → CC(O)CC(=O)OCCl                                                                                                                 hydrogenation of the C=O bond                       -75.0                      -35.5                              6.2
CC(=O)CC(=O)OCCl + hydrogen cyanide (C#N) → CC(O)(C#N)CC(=O)OCCl                                                                                                       addition of hydrogen cyanide to the carbonyl group  -48.9                      1.3                                -0.2
CC(=O)CC(=O)OCCl + hydroxylamine (NO) → CC(CC(=O)OCCl)=NO + water (O)                                                                                                  oxime formation                                     -49.5                      -42.9                              7.5
CC(=O)CC(=O)OCCl + methylamine (CN) → CN=C(C)CC(=O)OCCl + water (O)                                                                                                    imine formation with methylamine                    -7.1                       -2.7                               0.5
O=C(O)CC(O)CCl + methanol (CO) → COC(=O)CC(O)CCl + water (O)                                                                                                           esterification with methanol                        -26.0                      -21.0                              3.7
O=C(O)CC(O)CCl → O=C(O)CC(=O)CCl + hydrogen ([H][H])                                                                                                                   loss of hydrogen from the alcohol                   81.3                       42.4                               -7.4
O=C(O)CC(O)CCl + methane (C) → propionic acid (CCC(=O)O) + OCCCl                                                                                                       exchange of groups with methane                     24.8                       13.0                               -2.3
O=C(O)CC(O)CCl + methylamine (CN) → CNC(=O)CC(O)CCl + water (O)                                                                                                        condensation of the acid with methylamine           -38.9                      -34.9                              6.1